Calculated geometry (gas phase, Å, at the energy minimum)

C=CO[C@@H](/C=C/CC(C)=O)[C@@H]1CO1, C10H14O3:

27
C=CO[C@@H](/C=C/CC(C)=O)[C@@H]1CO1
O -2.291 2.173 -2.106
H 2.469 3.065 -2.259
C -0.241 -3.006 3.238
O 0.729 2.462 -1.478
H -2.591 0.161 -1.469
C -1.492 1.990 -0.942
H -3.590 1.428 -0.592
C -2.692 1.190 -1.145
H 1.547 -2.027 1.313
C 0.662 -1.396 1.454
H 0.042 -1.272 -0.653
H -0.201 0.686 -1.998
C 0.313 0.663 0.087
C 1.922 2.158 -2.046
H -1.518 2.818 -0.242
H 0.694 -3.565 3.219
C 2.417 0.955 -2.341
H 0.910 -0.704 2.261
H 0.584 1.293 0.928
C 0.323 -0.663 0.200
H 3.384 0.907 -2.814
H 1.907 0.031 -2.128
C -0.136 1.377 -1.152
C -0.459 -2.310 1.920
H -1.070 -3.675 3.444
O -1.464 -2.471 1.265
H -0.158 -2.266 4.035

Rotational constants (GHz): 1.100, 0.411, 0.320

C=CO[C@@H](/C=C\CC(C)=O)[C@H]1CO1, C10H14O3:

27
C=CO[C@@H](/C=C\CC(C)=O)[C@H]1CO1
H 0.002 1.452 2.218
C 1.886 2.172 0.656
H 1.009 -2.314 -2.944
O -1.905 -1.754 -1.864
H -1.783 1.729 0.746
C 0.268 -2.661 -2.224
O -0.087 -1.688 0.954
H 1.764 4.240 0.636
H -2.063 -1.049 1.367
C -1.063 0.689 -0.900
C 1.232 3.321 0.822
C 0.035 -0.629 1.900
H -1.328 -2.208 2.598
H -1.934 0.987 -1.469
C -0.099 -0.204 -1.608
H 0.759 -0.829 2.683
O 1.428 0.910 0.851
H 0.172 0.225 -2.579
C -0.710 -1.566 -1.895
H -0.258 -3.529 -2.609
H 2.917 2.144 0.334
H 0.196 3.383 1.113
C -1.178 -1.444 1.847
H 0.823 -0.339 -1.050
H 0.797 -2.926 -1.308
C -0.980 1.109 0.363
C 0.100 0.778 1.360

Rotational constants (GHz): 1.213, 0.569, 0.493

C#CCCC(=O)C(=O)CF, C7H7FO2:

17
C#CCCC(=O)C(=O)CF
H 1.382 -1.770 -0.610
O -0.916 1.858 1.463
H -2.506 -0.630 2.405
C -1.385 0.772 1.239
H 0.528 -1.114 -1.981
H -3.384 0.036 1.026
C -2.686 0.278 1.828
C 0.620 0.217 -0.292
C 2.493 -0.418 -1.765
C 3.535 -0.027 -2.228
F -3.229 1.236 2.637
H 0.444 1.143 -0.843
H 1.298 0.494 0.518
O -1.196 -1.303 0.119
C 1.227 -0.858 -1.186
H 4.453 0.309 -2.641
C -0.678 -0.224 0.313

Rotational constants (GHz): 4.201, 0.517, 0.464

CO[C@@H]1C[C@H](C2CC2)C(=O)O1, C8H12O3:

23
CO[C@@H]1C[C@H](C2CC2)C(=O)O1
H 1.558 2.048 -2.732
H 2.013 0.334 -2.290
H -0.855 1.517 -2.174
C -0.082 0.861 -1.804
H 2.308 0.829 0.699
O 2.093 -1.500 -0.674
C 1.296 0.536 0.422
O -1.651 -0.418 0.789
O 0.340 -1.607 0.707
H -0.694 -1.225 2.400
H 0.901 0.520 2.554
H 0.678 2.424 -0.456
H -2.722 -1.993 1.606
C 1.352 1.173 -2.135
C -2.488 -1.555 0.633
C 0.346 0.565 1.619
H -0.364 -0.180 -1.748
H -3.402 -1.207 0.163
C 0.836 1.393 -0.742
C -0.479 -0.704 1.464
H -0.305 1.435 1.634
H -2.012 -2.307 0.005
C 1.334 -0.938 0.059

Rotational constants (GHz): 1.661, 0.939, 0.833